## Computed electron affinities of radicals (gas phase, 298.15 K, from a machine-learned potential, ±0.5 kcal/mol)

| radical | anion | electron affinity (kcal/mol) |
| --- | --- | --- |
| N#C[C]1CCC(C(F)F)C1=O | N#C[C-]1CCC(C(F)F)C1=O | 70.4 |
| N#CC1CC[C](C(F)F)C1=O | N#CC1CC[C-](C(F)F)C1=O | 69.7 |